# Proton affinities (computed, isolated molecules, 298.15 K, machine-learned potential, ±0.5 kcal/mol)

## C=CC=CC=NC(F)(F)F

ion formed	atom	proton affinity (kcal/mol)
C=CC=CC=[NH+]C(F)(F)F	N	211.0

## C=CC=CC=NC=O

ion formed	atom	proton affinity (kcal/mol)
C=CC=CC=[NH+]C=O	N	220.0
C=CC=CC=NC=[OH+]	O	208.1